Computed reaction energies (gas phase, 298.15 K, from a machine-learned potential, ±0.7 kcal/mol)

{"reaction": "O=Cc1ccnc(-c2ccccc2)c1 + C (methane) -> C=O (formaldehyde) + Cc1ccnc(-c2ccccc2)c1", "type": "exchange of groups with methane", "heat_of_reaction_kcal_per_mol": 9.9, "gibbs_energy_of_reaction_kcal_per_mol": 7.9, "log10_k": -5.8}
{"reaction": "O=Cc1ccnc(-c2ccccc2)c1 + C#N (hydrogen cyanide) -> N#CC(O)c1ccnc(-c2ccccc2)c1", "type": "addition of hydrogen cyanide to the carbonyl group", "heat_of_reaction_kcal_per_mol": -10.1, "gibbs_energy_of_reaction_kcal_per_mol": 1.0, "log10_k": -0.7}
{"reaction": "O=Cc1ccnc(Br)c1 + NO (hydroxylamine) -> ON=Cc1ccnc(Br)c1 + O (water)", "type": "oxime formation", "heat_of_reaction_kcal_per_mol": -14.4, "gibbs_energy_of_reaction_kcal_per_mol": -13.1, "log10_k": 9.6}
{"reaction": "O=Cc1ccnc(Br)c1 + Cl (hydrogen chloride) -> O=Cc1ccnc(Cl)c1 + Br (hydrogen bromide)", "type": "exchange of bromine for chlorine", "heat_of_reaction_kcal_per_mol": 0.5, "gibbs_energy_of_reaction_kcal_per_mol": 0.5, "log10_k": -0.4}
{"reaction": "O=Cc1ccnc(C(F)(F)F)c1 + NO (hydroxylamine) -> ON=Cc1ccnc(C(F)(F)F)c1 + O (water)", "type": "oxime formation", "heat_of_reaction_kcal_per_mol": -14.6, "gibbs_energy_of_reaction_kcal_per_mol": -13.2, "log10_k": 9.7}
{"reaction": "O=Cc1ccnc(C(F)(F)F)c1 + C#N (hydrogen cyanide) -> N#CC(O)c1ccnc(C(F)(F)F)c1", "type": "addition of hydrogen cyanide to the carbonyl group", "heat_of_reaction_kcal_per_mol": -10.0, "gibbs_energy_of_reaction_kcal_per_mol": 1.2, "log10_k": -0.9}
{"reaction": "O=Cc1ccnc(CO)c1 + O (water) -> OCc1cc(C(O)O)ccn1", "type": "hydration of the carbonyl group", "heat_of_reaction_kcal_per_mol": -5.6, "gibbs_energy_of_reaction_kcal_per_mol": 5.9, "log10_k": -4.3}
{"reaction": "O=Cc1ccnc(CO)c1 + C (methane) -> C=O (formaldehyde) + Cc1ccnc(CO)c1", "type": "exchange of groups with methane", "heat_of_reaction_kcal_per_mol": 9.3, "gibbs_energy_of_reaction_kcal_per_mol": 7.4, "log10_k": -5.4}
{"reaction": "O=Cc1ccnc(Cl)c1 + ClCl (chlorine) -> O=Cc1ccnc(Cl)c1Cl + Cl (hydrogen chloride)", "type": "chlorination of the aromatic ring", "heat_of_reaction_kcal_per_mol": -24.8, "gibbs_energy_of_reaction_kcal_per_mol": -24.3, "log10_k": 17.8}
{"reaction": "O=Cc1ccnc(Cl)c1 + [H][H] (hydrogen) -> OCc1ccnc(Cl)c1", "type": "hydrogenation of the C=O bond", "heat_of_reaction_kcal_per_mol": -16.6, "gibbs_energy_of_reaction_kcal_per_mol": -8.2, "log10_k": 6.0}
{"reaction": "O=Cc1ccnc([N+](=O)[O-])c1 + ClCl (chlorine) -> O=Cc1cc([N+](=O)[O-])ncc1Cl + Cl (hydrogen chloride)", "type": "chlorination of the aromatic ring", "heat_of_reaction_kcal_per_mol": -25.5, "gibbs_energy_of_reaction_kcal_per_mol": -25.1, "log10_k": 18.4}
{"reaction": "O=Cc1ccnc([N+](=O)[O-])c1 + C#N (hydrogen cyanide) -> N#CC(O)c1ccnc([N+](=O)[O-])c1", "type": "addition of hydrogen cyanide to the carbonyl group", "heat_of_reaction_kcal_per_mol": -9.5, "gibbs_energy_of_reaction_kcal_per_mol": 1.5, "log10_k": -1.1}